Computed forces (±0.2 kcal/mol/Å), one bond to hydrogen stretched or pressed. Atoms in the order of the SMILES, hydrogens last

| molecule | bond | relaxed length (Å) | length (Å) | force on H, away from its neighbour (kcal/mol/Å) | energy above the relaxed shape (kcal/mol) |
| --- | --- | --- | --- | --- | --- |
| C=C/C=N\OC(=O)CCC | C9–H18 | 1.091 | 1.418 | -100.6 | 22.4 |